## Bond dissociation enthalpy by substituent, calculated (gas phase, 298.15 K, ±1.9 kJ/mol)

substituent,molecule,product,bond dissociation enthalpy (kJ/mol)
phenyl,O=C(Cc1ccccc1)C(O)S,O=C([CH]c1ccccc1)C(O)S + [H],347.1
trifluoromethoxy,O=C(COC(F)(F)F)C(O)S,O=C([CH]OC(F)(F)F)C(O)S + [H],375.3
methyl,CCC(=O)C(O)S,C[CH]C(=O)C(O)S + [H],379.3
chloromethyl,O=C(CCCl)C(O)S,O=C([CH]CCl)C(O)S + [H],387.0
carbamoyl,NC(=O)CC(=O)C(O)S,NC(=O)[CH]C(=O)C(O)S + [H],388.5
silyl,O=C(C[SiH3])C(O)S,O=C([CH][SiH3])C(O)S + [H],395.0
H,CC(=O)C(O)S,[CH2]C(=O)C(O)S + [H],401.9

substituent,molecule,product,bond dissociation enthalpy (kJ/mol)
cyclopropyl,[N-]=[N+]=CCC(=O)NCC1CC1,[CH2]C=[N+]=[N-] + O=[C]NCC1CC1,284.5
H,CNC(=O)CC=[N+]=[N-],CN[C]=O + [CH2]C=[N+]=[N-],284.8
isopropyl,CC(C)CNC(=O)CC=[N+]=[N-],CC(C)CN[C]=O + [CH2]C=[N+]=[N-],287.0
acetoxy,CC(=O)OCNC(=O)CC=[N+]=[N-],CC(=O)OCN[C]=O + [CH2]C=[N+]=[N-],288.2
dimethylamino,CN(C)CNC(=O)CC=[N+]=[N-],CN(C)CN[C]=O + [CH2]C=[N+]=[N-],289.3
methylsulfonyl,CS(=O)(=O)CNC(=O)CC=[N+]=[N-],CS(=O)(=O)CN[C]=O + [CH2]C=[N+]=[N-],292.7
fluoro,[N-]=[N+]=CCC(=O)NCF,[CH2]C=[N+]=[N-] + O=[C]NCF,293.0
benzyl,[N-]=[N+]=CCC(=O)NCCc1ccccc1,[CH2]C=[N+]=[N-] + O=[C]NCCc1ccccc1,294.5

substituent,molecule,product,bond dissociation enthalpy (kJ/mol)
dimethylphosphino,CP(C)c1ccc(F)[nH]1,CP(C)c1[c]cc(F)[nH]1 + [H],496.8
ethyl,CCc1ccc(F)[nH]1,CCc1[c]cc(F)[nH]1 + [H],499.3
allyl,C=CCc1ccc(F)[nH]1,C=CCc1[c]cc(F)[nH]1 + [H],499.5
hydroxymethyl,OCc1ccc(F)[nH]1,OCc1[c]cc(F)[nH]1 + [H],499.6
H,Fc1ccc[nH]1,Fc1c[c]c[nH]1 + [H],499.6
formyl,O=Cc1ccc(F)[nH]1,O=Cc1[c]cc(F)[nH]1 + [H],501.4
acetamido,CC(=O)Nc1ccc(F)[nH]1,CC(=O)Nc1[c]cc(F)[nH]1 + [H],502.7
methoxy,COc1ccc(F)[nH]1,COc1[c]cc(F)[nH]1 + [H],503.6
carboxy,O=C(O)c1ccc(F)[nH]1,O=C(O)c1[c]cc(F)[nH]1 + [H],503.7
methylsulfonyl,CS(=O)(=O)c1ccc(F)[nH]1,CS(=O)(=O)c1[c]cc(F)[nH]1 + [H],505.0
acetoxy,CC(=O)Oc1ccc(F)[nH]1,CC(=O)Oc1[c]cc(F)[nH]1 + [H],506.2